Bonds broken and formed (calculated, gas phase, 298.15 K, bond dissociation enthalpies in kJ/mol, ±1.9 kJ/mol):

NC1(Cl)CCC1 + chloromethane (CCl) → methane (C) + NC1(Cl)CC(Cl)C1; broken H-C in NC1(Cl)CCC1 423.9, C-Cl in chloromethane (CCl) 349.7; formed H-C in methane (C) 438.0, C-Cl in NC1(Cl)CC(Cl)C1 362.7; ΔH 773.6 - 800.7 = -27.1 kJ/mol

NC1(Cl)CCCC1 + methane (C) → CC1(N)CCCC1 + hydrogen chloride (Cl); broken C-Cl in NC1(Cl)CCCC1 347.4, C-H in methane (C) 438.0; formed C-C in CC1(N)CCCC1 343.7, Cl-H in hydrogen chloride (Cl) 431.1; ΔH 785.4 - 774.8 = 10.6 kJ/mol